**Electron affinities of radicals (calculated, isolated molecules, 298.15 K, machine-learned potential, ±0.02 eV)**

radical: anion; electron affinity (eV)
C=C[C](O)C(=O)OCC#N: C=C[C-](O)C(=O)OCC#N; 1.888
C=CC(O)C(=O)O[CH]C#N: C=CC(O)C(=O)O[CH-]C#N; 2.083
C=CC([O])C(=O)OCC#N: C=CC([O-])C(=O)OCC#N; 2.881